**Bond strengths, computed (gas phase, 298.15 K, ±0.5 kcal/mol)**

C#CN1CCC(C#N)CC1

| bond | radicals formed | bond dissociation enthalpy (kcal/mol) |
| --- | --- | --- |
| C-H | C#CN1CC[C](C#N)CC1 + [H] (hydrogen atom) | 90.4 |
| C-H | C#CN1[CH]CC(C#N)CC1 + [H] (hydrogen atom) | 93.4 |
| C-H | C#CN1C[CH]C(C#N)CC1 + [H] (hydrogen atom) | 102.1 |
| C-H | [C]#CN1CCC(C#N)CC1 + [H] (hydrogen atom) | 114.0 |
| C-N | [C]#C + N#CC1CC[N]CC1 | 114.9 |
| C-C | C#CN1CC[CH]CC1 + [C]#N | 119.7 |

C#CN1CCC(C(=O)O)CC1

| bond | radicals formed | bond dissociation enthalpy (kcal/mol) |
| --- | --- | --- |
| C-H | C#CN1CC[C](C(=O)O)CC1 + [H] (hydrogen atom) | 90.6 |
| C-C | C#CN1CC[CH]CC1 + O=[C]O | 91.8 |
| C-H | C#CN1[CH]CC(C(=O)O)CC1 + [H] (hydrogen atom) | 93.5 |
| C-H | C#CN1C[CH]C(C(=O)O)CC1 + [H] (hydrogen atom) | 101.2 |
| C-O | C#CN1CCC([C]=O)CC1 + [OH] (hydroxyl radical) | 109.3 |
| O-H | C#CN1CCC(C([O])=O)CC1 + [H] (hydrogen atom) | 109.6 |
| C-H | [C]#CN1CCC(C(=O)O)CC1 + [H] (hydrogen atom) | 113.8 |
| C-N | [C]#C + O=C(O)C1CC[N]CC1 | 115.4 |

C#CN1CCC(C(C)(C)C)CC1

| bond | radicals formed | bond dissociation enthalpy (kcal/mol) |
| --- | --- | --- |
| C-C | C#CN1CC[CH]CC1 + C[C](C)C (tert-butyl radical) | 83.9 |
| C-C | C#CN1CCC([C](C)C)CC1 + [CH3] (methyl radical) | 85.9 |
| C-H | C#CN1[CH]CC(C(C)(C)C)CC1 + [H] (hydrogen atom) | 93.4 |
| C-H | C#CN1CC[C](C(C)(C)C)CC1 + [H] (hydrogen atom) | 97.7 |
| C-H | C#CN1C[CH]C(C(C)(C)C)CC1 + [H] (hydrogen atom) | 99.9 |
| C-H | C#CN1CCC(C([CH2])(C)C)CC1 + [H] (hydrogen atom) | 101.7 |
| C-H | [C]#CN1CCC(C(C)(C)C)CC1 + [H] (hydrogen atom) | 112.7 |
| C-N | [C]#C + CC(C)(C)C1CC[N]CC1 | 115.4 |

C#CN1CCC(C(F)(F)F)CC1

| bond | radicals formed | bond dissociation enthalpy (kcal/mol) |
| --- | --- | --- |
| C-H | C#CN1[CH]CC(C(F)(F)F)CC1 + [H] (hydrogen atom) | 93.6 |
| C-H | C#CN1CC[C](C(F)(F)F)CC1 + [H] (hydrogen atom) | 99.8 |
| C-C | C#CN1CC[CH]CC1 + F[C](F)F | 100.6 |
| C-H | C#CN1C[CH]C(C(F)(F)F)CC1 + [H] (hydrogen atom) | 101.6 |
| C-H | [C]#CN1CCC(C(F)(F)F)CC1 + [H] (hydrogen atom) | 114.3 |
| C-N | [C]#C + FC(F)(F)C1CC[N]CC1 | 115.4 |
| C-F | C#CN1CCC([C](F)F)CC1 + [F] (fluorine atom) | 127.7 |